## Geometry, calculated (gas phase, Å, at the energy minimum)

32
C8H17BFNO3S
C -0.1474 -1.1043 -0.9291
H 4.5294 3.1022 -1.2882
C -0.7255 -1.4323 2.0663
H -2.6177 -1.9493 2.9109
B 2.8398 2.2499 -0.8989
H 0.3535 -2.9694 1.0516
H -2.0777 -1.8387 -0.4122
H -0.2147 1.4840 -2.7007
C 1.9117 0.9821 -1.0757
H 1.5709 3.0325 0.2686
O -2.8686 -0.5303 1.4197
H -1.1303 2.3503 -1.4501
H 0.8938 -1.4318 -0.9345
C -0.2705 0.2217 -0.1969
N 0.5312 1.3186 -0.7072
H -1.3146 0.5304 -0.2018
H -1.3208 -3.3777 1.3940
C -0.1325 2.0602 -1.7745
H -0.2086 -1.7612 2.9717
C -1.0464 -2.1852 -0.3723
H -2.0511 -0.3128 3.3123
F -0.5070 -0.8915 -2.2650
H -0.9571 -3.0574 -1.0211
C -0.6641 -2.5740 1.0523
S 0.2536 0.0064 1.5416
H -3.6924 -0.1767 1.7579
H 0.4360 2.9676 -1.9790
O 2.4422 3.2611 -0.0813
H 1.9800 0.5377 -2.0765
C -2.1267 -1.0534 2.5134
O 4.0461 2.3079 -1.5250
H 2.2855 0.2334 -0.3703
SMILES: CN(CB(O)O)[C@@H]1S[C@@H](CO)CC[C@H]1F

26
C8H16O2
H 2.1421 -2.7463 0.4898
O 1.2463 -3.0611 0.3459
H 2.2378 2.5004 1.3911
H -1.9289 0.8475 -0.6781
C -0.2104 2.7472 0.2159
H 0.0923 1.2833 1.7566
H 0.1476 3.6117 0.7737
C -1.4362 0.0100 -0.1850
H 2.3461 1.8211 -0.2319
H 0.0414 2.9052 -0.8351
H -1.0110 -3.3362 -0.9738
O 0.7043 -0.8667 0.4847
H 0.9424 -1.8458 -1.2899
H 0.4585 0.4063 -1.1184
H -1.2947 2.7206 0.3046
H -1.2441 -2.6705 0.6467
C 0.5398 -2.0420 -0.2829
C -0.9143 -2.4365 -0.3666
H -2.7842 -1.5112 -0.9269
C -1.7193 -1.2808 -0.9474
H -1.8302 -0.0593 0.8327
C 0.4484 1.4759 0.7402
H 2.4495 0.7586 1.1750
C 1.9625 1.6443 0.7755
C 0.0619 0.2654 -0.0988
H -1.4472 -1.1410 -1.9978
SMILES: CC(C)[C@@H]1CCC[C@H](O)O1

24
C10H12O2
C 0.2523 -0.5276 -0.1665
O 0.7432 3.4121 -1.6080
C -0.9780 -1.3375 -0.4630
C -3.3179 -1.9529 0.2709
H 1.1800 -2.0459 1.0302
H -2.3337 -0.0636 0.6100
H 3.3866 1.6107 0.6869
H 2.6565 4.4218 -0.9808
H -0.3772 1.1995 -1.2904
C 2.3904 -0.2780 0.9540
C 1.2681 -1.0380 0.6440
C 1.5859 2.9038 -0.9116
C 1.5088 1.5340 -0.3498
H -3.7265 -1.6945 -0.7062
H -1.3619 -1.0710 -1.4500
H -3.0801 -3.0170 0.2599
H -0.7194 -2.3984 -0.4978
C -2.0791 -1.1248 0.5761
C 2.5179 1.0130 0.4578
O 2.7172 3.5535 -0.5645
H -4.0978 -1.7916 1.0133
H 3.1681 -0.6938 1.5785
C 0.3861 0.7674 -0.6568
H -1.6894 -1.3812 1.5638
SMILES: CCCc1cccc(C(=O)O)c1

17
C6H8O3
O -1.3548 2.2259 -0.9637
C -0.6734 1.0424 -0.6527
H -0.7292 0.3220 -1.4766
O 1.2378 0.4804 0.5940
H -0.5331 -2.4090 0.8121
H 0.2523 -0.3943 2.1468
H 1.1723 -3.1419 -0.7548
H 1.9652 -1.4702 -0.6994
H -0.7282 2.7923 -1.4280
C 0.2417 -1.7260 0.4820
H -1.3559 1.1871 1.3602
O 1.4795 2.1281 -0.9149
C 1.1758 -2.1321 -0.3735
H -1.9776 -0.2598 0.5394
C -1.1216 0.4008 0.6440
C 0.1512 -0.3481 1.0638
C 0.7980 1.3025 -0.3789
SMILES: C=C[C@@H]1C[C@@H](O)C(=O)O1

16
C6H5N3O2
O 1.6239 0.4517 1.5459
H -0.9763 -0.6403 -1.6232
C 3.0707 -0.8388 -0.2465
N -1.1057 0.9035 1.2171
O 1.6640 -0.6199 -0.4376
C -3.7022 0.3174 -1.0035
H 3.2392 -1.4049 0.6650
H 3.5897 0.1131 -0.1812
H -0.7681 1.2886 2.0834
C -1.2136 -0.1056 -0.7228
C 1.0730 0.0459 0.5510
H 3.3945 -1.3978 -1.1154
C -2.4585 0.4025 -0.3090
N -2.3824 1.0180 0.8785
C -0.3605 0.2431 0.3009
N -4.6876 0.2236 -1.6026
SMILES: COC(=O)c1cc(C#N)n[nH]1

18
C7H10S
C -0.6297 1.2362 0.9347
S 1.1250 1.2808 1.4252
H -0.9227 2.2221 0.5816
C -0.7583 0.1694 -0.1482
H 2.1271 -0.8953 1.2610
H -0.1927 -1.4044 1.1998
C 1.5374 -0.2943 0.5714
H 3.4964 0.2741 -2.5470
H -1.2381 0.9757 1.8011
H -2.8418 0.5387 -0.6122
C 0.1832 -0.9474 0.2814
H -2.2602 -1.0441 -1.1241
C -2.1934 -0.2929 -0.3377
C 2.3092 -0.0619 -0.6452
H -2.5799 -0.7318 0.5835
C 2.9349 0.1109 -1.6613
H 0.2838 -1.7221 -0.4784
H -0.3802 0.5863 -1.0855
SMILES: C#C[C@@H]1C[C@@H](C)CS1